**Conformers, calculated (gas phase, atoms numbered as in the SMILES, hydrogens last, from a machine-learned potential, ±0.4 kJ/mol)**

CSC(=O)CCC(N)=O:

conformer: shape | ΔE (kJ/mol)
1: C1-S2-C3-O4 2°; S2-C3-C5-C6 -167°; C3-C5-C6-C7 74°; C5-C6-C7-N8 -94°; C6-C7-N8-H17 170°; hydrogen bond N8-H···O4 2.23 Å | 0.00
2: C1-S2-C3-O4 -1°; S2-C3-C5-C6 173°; C3-C5-C6-C7 -76°; C5-C6-C7-N8 93°; C6-C7-N8-H17 -171°; hydrogen bond N8-H···O4 2.20 Å | 0.09
3: C1-S2-C3-O4 -1°; S2-C3-C5-C6 169°; C3-C5-C6-C7 -66°; C5-C6-C7-N8 148°; C6-C7-N8-H17 -22° | 1.08

COC(=O)[C@H](c1ncon1)c1ncc(C(F)(F)F)c(SC)c1CO:

1: C1-O2-C3-O4 0°; O2-C3-C5-C6 -15°; C3-C5-C6-N7 -77°; C3-C5-C11-N12 -127°; C13-C14-C15-F16 -3°; hydrogen bond O24-H···N7 1.98 Å | 0.00
2: C1-O2-C3-O4 5°; O2-C3-C5-C6 175°; C3-C5-C6-N7 -81°; C3-C5-C11-N12 -133°; C13-C14-C15-F16 -122° | 4.31
3: C1-O2-C3-O4 -3°; O2-C3-C5-C6 -90°; C3-C5-C6-N7 -162°; C3-C5-C11-N12 -101°; C13-C14-C15-F16 -3°; hydrogen bond O24-H···N7 2.14 Å | 9.00
4: C1-O2-C3-O4 -3°; O2-C3-C5-C6 -57°; C3-C5-C6-N7 -39°; C3-C5-C11-N12 114°; C13-C14-C15-F16 -119°; hydrogen bond O24-H···O4 1.98 Å | 9.68
5: C1-O2-C3-O4 -3°; O2-C3-C5-C6 -33°; C3-C5-C6-N7 159°; C3-C5-C11-N12 55°; C13-C14-C15-F16 -1°; hydrogen bond O24-H···N7 2.03 Å | 9.77

O=C1C[C@H](C2CC2)CN1S:

1: C3-C4-C5-C6 157°; C8-N9-S10-H21 -87° | 0.00
2: C3-C4-C5-C6 88°; C8-N9-S10-H21 152° | 5.83
3: C3-C4-C5-C6 -42°; C8-N9-S10-H21 -146° | 9.27
4: C3-C4-C5-C6 -161°; C8-N9-S10-H21 167° | 10.31

C[S@](=O)C1=C[C@H]1CC(=O)O:

1: C1-S2-C4-C5 -22°; C5-C6-C7-C8 25°; C6-C7-C8-O9 -98°; C7-C8-O10-H18 -6°; hydrogen bond O10-H···O3 1.80 Å | 0.00
2: C1-S2-C4-C5 136°; C5-C6-C7-C8 140°; C6-C7-C8-O9 -8°; C7-C8-O10-H18 178° | 0.37
3: C1-S2-C4-C5 -117°; C5-C6-C7-C8 144°; C6-C7-C8-O9 -102°; C7-C8-O10-H18 -175° | 7.90
4: C1-S2-C4-C5 125°; C5-C6-C7-C8 -87°; C6-C7-C8-O9 -2°; C7-C8-O10-H18 180° | 9.26
5: C1-S2-C4-C5 -150°; C5-C6-C7-C8 152°; C6-C7-C8-O9 -8°; C7-C8-O10-H18 179° | 11.49

C[S@](=O)C1=C[C@@H]1CC(=O)O:

1: C1-S2-C4-C5 -153°; C5-C6-C7-C8 -155°; C6-C7-C8-O9 -104°; C7-C8-O10-H18 2°; hydrogen bond O10-H···O3 1.76 Å | 0.00
2: C1-S2-C4-C5 132°; C5-C6-C7-C8 -147°; C6-C7-C8-O9 20°; C7-C8-O10-H18 -178° | 3.87
3: C1-S2-C4-C5 -137°; C5-C6-C7-C8 -17°; C6-C7-C8-O9 96°; C7-C8-O10-H18 8°; hydrogen bond O10-H···O3 1.82 Å | 8.41
4: C1-S2-C4-C5 -168°; C5-C6-C7-C8 -81°; C6-C7-C8-O9 -87°; C7-C8-O10-H18 -155°; hydrogen bond O10-H···O3 2.21 Å | 15.32
5: C1-S2-C4-C5 -143°; C5-C6-C7-C8 -147°; C6-C7-C8-O9 174°; C7-C8-O10-H18 179° | 15.46

C=CCCC(=O)O[C@H](C=C)c1ccncc1:

1: C1-C2-C3-C4 108°; C2-C3-C4-C5 -65°; C3-C4-C5-O6 -53°; C4-C5-O7-C8 -177°; C5-O7-C8-C9 -157° | 0.00
2: C1-C2-C3-C4 107°; C2-C3-C4-C5 -67°; C3-C4-C5-O6 -49°; C4-C5-O7-C8 -179°; C5-O7-C8-C9 -162° | 0.80
3: C1-C2-C3-C4 -110°; C2-C3-C4-C5 69°; C3-C4-C5-O6 38°; C4-C5-O7-C8 -176°; C5-O7-C8-C9 -156° | 1.87
4: C1-C2-C3-C4 -117°; C2-C3-C4-C5 -176°; C3-C4-C5-O6 10°; C4-C5-O7-C8 -177°; C5-O7-C8-C9 -155° | 2.18
5: C1-C2-C3-C4 0°; C2-C3-C4-C5 -179°; C3-C4-C5-O6 6°; C4-C5-O7-C8 -177°; C5-O7-C8-C9 -157° | 2.92